Calculated bond dissociation enthalpies (gas phase, 298.15 K, ±2 kJ/mol)

CC(=O)c1cscc1C(N)=O:

bond	radicals formed	bond dissociation enthalpy (kJ/mol)
C-H	CC(=O)c1cs[c]c1C(N)=O + hydrogen atom ([H])	501.4
C-H	CC(=O)c1[c]scc1C(N)=O + hydrogen atom ([H])	485.5
N-H	CC(=O)c1cscc1C([NH])=O + hydrogen atom ([H])	480.5
C-C	CC(=O)c1[c]csc1 + N[C]=O	433.4
C-N	CC(=O)c1cscc1[C]=O + amino radical ([NH2])	423.6
C-C	acetyl radical (C[C]=O) + NC(=O)c1[c]csc1	418.9
C-H	[CH2]C(=O)c1cscc1C(N)=O + hydrogen atom ([H])	404.7
C-C	methyl radical ([CH3]) + NC(=O)c1cscc1[C]=O	357.1

OCNc1ccccc1:

bond	radicals formed	bond dissociation enthalpy (kJ/mol)
C-H	OCNc1cc[c]cc1 + hydrogen atom ([H])	476.1
C-H	OCNc1[c]cccc1 + hydrogen atom ([H])	473.8
C-H	OCNc1c[c]ccc1 + hydrogen atom ([H])	470.5
O-H	[O]CNc1ccccc1 + hydrogen atom ([H])	445.8
C-N	[NH]CO + phenyl radical ([c]1ccccc1)	422.3
C-H	O[CH]Nc1ccccc1 + hydrogen atom ([H])	393.1
C-O	hydroxyl radical ([OH]) + [CH2]Nc1ccccc1	376.3
N-H	OC[N]c1ccccc1 + hydrogen atom ([H])	375.3
C-N	[CH2]O + [NH]c1ccccc1	312.5

NC(=O)CC(=O)CCO:

bond	radicals formed	bond dissociation enthalpy (kJ/mol)
N-H	[NH]C(=O)CC(=O)CCO + hydrogen atom ([H])	478.9
O-H	NC(=O)CC(=O)CC[O] + hydrogen atom ([H])	450.4
C-N	amino radical ([NH2]) + O=[C]CC(=O)CCO	423.0
C-O	[CH2]CC(=O)CC(N)=O + hydroxyl radical ([OH])	401.4
C-H	NC(=O)CC(=O)[CH]CO + hydrogen atom ([H])	392.3
C-H	NC(=O)[CH]C(=O)CCO + hydrogen atom ([H])	390.7
C-H	NC(=O)CC(=O)C[CH]O + hydrogen atom ([H])	390.1
C-C	NC(=O)C[C]=O + [CH2]CO	367.0
C-C	[CH2]C(=O)CC(N)=O + [CH2]O	346.8
C-C	[CH2]C(N)=O + O=[C]CCO	344.6
C-C	N[C]=O + [CH2]C(=O)CCO	343.8